# Electron affinities of radicals (computed, isolated molecules, 298.15 K, ±0.5 kcal/mol)

{"radical": "N#CCCSC(=O)[CH]C1CCC1", "anion": "N#CCCSC(=O)[CH-]C1CCC1", "electron_affinity_kcal_per_mol": 56.7}